# Reaction thermochemistry (calculated, isolated molecules, 298.15 K, machine-learned potential, ±3 kJ/mol)

reaction	type	ΔH (kJ/mol)	Gibbs energy of reaction (kJ/mol)
C#Cc1cc(NC(C)=O)no1 + methane (C) -> acetylene (C#C) + CC(=O)Nc1cc(C)on1	exchange of groups with methane	12	10
C#Cc1cc(NC(C)=O)no1 + hydrogen ([H][H]) -> C=Cc1cc(NC(C)=O)no1	hydrogenation of the C#C bond to C=C	-189	-152
C#Cc1cc(NC(C)=O)no1 + chlorine (ClCl) -> C#Cc1onc(NC(C)=O)c1Cl + hydrogen chloride (Cl)	chlorination of the aromatic ring	-93	-89
C#Cc1cc(NC(C)=O)no1 + nitric acid (O[N+](=O)[O-]) -> C#Cc1onc(NC(C)=O)c1[N+](=O)[O-] + water (O)	nitration of the aromatic ring with nitric acid	-87	-78